Distorted molecules, calculated positions (Å) and forces (eV/Å, ±0.009). Atoms in the order of the SMILES, hydrogens last

C=C[C@H](N/C=C/C(F)F)C(C)C

Energy above the relaxed shape: 1.61 eV

Positions:
C1 2.43 -0.15 1.25
C2 1.69 0.27 0.16
C3 0.14 0.53 0.23
N4 -0.54 -0.27 -0.80
C5 -0.63 -1.60 -0.75
C6 -0.33 -2.45 0.25
C7 -0.58 -3.88 0.22
F8 -1.47 -4.23 1.21
F9 0.51 -4.60 0.30
C10 -0.17 1.99 0.16
C11 -1.62 2.20 0.51
C12 0.25 2.61 -1.28
H13 2.00 -0.28 2.19
H14 3.44 -0.24 1.14
H15 2.11 0.45 -0.83
H16 -0.11 0.18 1.11
H17 -0.49 0.22 -1.74
H18 -1.03 -1.99 -1.64
H19 0.14 -2.17 1.16
H20 -1.10 -4.16 -0.76
H21 0.43 2.46 0.95
H22 -1.82 3.32 0.46
H23 -2.31 1.77 -0.34
H24 -1.94 1.78 1.49
H25 1.22 2.50 -1.46
H26 0.02 3.76 -1.19
H27 -0.45 2.28 -2.05

Forces:
C1 -2.49 1.57 -3.73
C2 -0.18 -0.32 1.63
C3 3.57 0.05 -4.53
N4 0.53 3.45 -1.08
C5 0.33 -1.32 0.92
C6 0.29 0.92 0.17
C7 -3.46 0.59 -3.05
F8 0.70 -0.28 0.10
F9 1.60 -1.32 0.87
C10 0.55 0.39 -1.10
C11 -1.95 1.39 -1.89
C12 -5.53 2.72 3.20
H13 -0.78 -0.31 1.43
H14 2.15 -0.38 -0.08
H15 0.23 -0.23 0.53
H16 -1.82 -1.89 4.78
H17 -0.24 -1.40 1.73
H18 -0.63 -0.81 -1.23
H19 0.30 0.68 0.55
H20 0.59 0.15 1.21
H21 -0.06 -0.07 -0.50
H22 -0.01 -1.31 0.45
H23 1.19 0.46 1.67
H24 0.34 0.27 -0.71
H25 3.74 -0.66 -1.02
H26 0.58 -2.11 -0.27
H27 0.45 -0.23 -0.06

Bond to hydrogen, length, relaxed length, force on H away from its neighbour:
C1–H13 1.04 1.07 1.65
C1–H14 1.02 1.08 2.17
C2–H15 1.09 1.08 -0.43
C3–H16 0.98 1.10 5.43
N4–H17 1.06 1.00 -2.19
C5–H18 1.05 1.08 1.58
C6–H19 1.06 1.08 0.78
C7–H20 1.14 1.09 -1.34
C10–H21 1.10 1.09 -0.42
C11–H22 1.14 1.09 -1.31
C11–H23 1.18 1.09 -2.07
C11–H24 1.11 1.09 -0.82
C12–H25 0.99 1.09 3.91
C12–H26 1.18 1.09 -2.20
C12–H27 1.09 1.08 -0.18

C=C[C@H](CC#N)S/C=C\N

Energy above the relaxed shape: 0.60 eV

Positions:
C1 -0.70 -0.94 -3.23
C2 -0.52 -1.09 -1.92
C3 -0.08 0.02 -1.02
C4 1.23 -0.32 -0.28
C5 1.13 -1.57 0.48
N6 1.02 -2.65 1.14
S7 -1.45 0.35 0.16
C8 -0.83 1.72 1.05
C9 -0.24 1.59 2.26
N10 0.10 0.41 2.86
H11 -0.54 0.02 -3.71
H12 -1.02 -1.76 -3.85
H13 -0.70 -2.05 -1.45
H14 0.09 0.92 -1.60
H15 1.48 0.48 0.41
H16 2.03 -0.42 -1.01
H17 -1.00 2.72 0.66
H18 0.06 2.48 2.80
H19 0.24 0.42 3.85
H20 -0.31 -0.43 2.49

Forces:
C1 0.01 0.04 0.03
C2 0.01 0.00 -0.01
C3 -0.04 0.00 -0.04
C4 0.01 -0.01 -0.03
C5 -0.75 -7.66 4.72
N6 0.77 7.67 -4.72
S7 -0.02 0.00 0.01
C8 0.01 0.02 0.00
C9 0.00 0.02 0.00
N10 0.00 -0.01 0.00
H11 0.00 -0.01 0.00
H12 -0.01 -0.02 -0.02
H13 0.00 -0.01 0.01
H14 0.01 0.00 0.01
H15 0.00 0.01 0.03
H16 0.00 -0.01 0.01
H17 0.00 -0.01 0.01
H18 0.00 -0.01 -0.01
H19 0.01 0.00 0.00
H20 0.00 -0.01 0.00

Bond to hydrogen, length, relaxed length, force on H away from its neighbour:
C1–H11 1.09 1.09 -0.01
C1–H12 1.08 1.08 0.03
C2–H13 1.08 1.08 0.01
C3–H14 1.08 1.08 0.00
C4–H15 1.09 1.09 0.03
C4–H16 1.09 1.09 -0.01
C8–H17 1.09 1.09 -0.01
C9–H18 1.08 1.08 -0.01
N10–H19 1.00 1.00 0.00
N10–H20 1.01 1.01 0.01